Distorted molecules: calculated positions (Å) and forces (eV/Å, ±0.009); atoms in the order of the SMILES, hydrogens last

CC(C)/C=N\OC(=O)Cc1ccc(N)cc1

Energy above the relaxed shape: 3.339 eV

Positions:
C1 -0.557 2.348 -2.832
C2 -0.500 1.036 -1.968
C3 0.920 1.037 -1.358
C4 -0.788 -0.062 -2.898
N5 -1.164 -1.243 -2.569
O6 -1.394 -1.240 -1.236
C7 -1.185 -2.552 -0.739
O8 -0.910 -3.518 -1.294
C9 -1.506 -2.452 0.793
C10 -0.384 -1.409 1.544
C11 0.802 -1.628 1.671
C12 1.723 -0.735 2.180
C13 1.218 0.478 2.477
N14 2.149 1.558 2.967
C15 -0.136 0.816 2.272
C16 -0.945 -0.055 1.793
H17 -1.583 2.487 -3.240
H18 0.194 2.420 -3.541
H19 -0.404 3.201 -2.093
H20 -1.245 1.104 -1.202
H21 0.927 0.134 -0.754
H22 1.720 0.906 -2.163
H23 1.117 1.845 -0.765
H24 -0.610 0.044 -3.921
H25 -2.465 -2.279 0.997
H26 -1.240 -3.402 1.159
H27 1.245 -2.724 1.500
H28 2.725 -1.049 2.398
H29 2.972 1.175 3.442
H30 1.670 2.322 3.458
H31 -0.504 1.863 2.566
H32 -2.019 0.091 1.588

Forces:
C1 -2.593 0.869 3.372
C2 1.167 2.898 -1.592
C3 -0.315 -3.805 -2.337
C4 0.173 -1.509 1.003
N5 0.088 1.067 -2.049
O6 0.343 -2.342 1.767
C7 -2.462 4.222 4.307
O8 1.186 -2.586 -2.392
C9 6.856 0.767 -0.720
C10 -14.482 2.407 -3.411
C11 10.793 -6.764 0.696
C12 0.178 0.454 0.395
C13 2.706 3.599 1.666
N14 -1.550 -1.500 -0.691
C15 1.876 5.120 2.175
C16 -2.636 -5.193 -1.917
H17 0.827 -0.043 -0.114
H18 1.303 -0.140 -1.538
H19 -0.160 -0.833 -1.015
H20 -0.303 -0.059 0.507
H21 0.590 -0.071 0.341
H22 -1.087 0.342 1.000
H23 0.354 2.192 1.355
H24 0.277 0.271 -1.482
H25 -3.684 1.288 0.731
H26 0.132 -1.299 0.516
H27 -1.115 2.299 0.066
H28 0.298 0.197 -0.078
H29 -0.783 0.445 -0.120
H30 0.512 -0.843 -0.140
H31 0.756 -1.563 -0.523
H32 0.755 0.117 0.220

COC(=O)CC(=O)c1cccs1

Energy above the relaxed shape: 0.720 eV

Positions:
C1 -0.982 -2.316 -1.827
O2 0.058 -1.929 -0.903
C3 -0.270 -1.721 0.274
O4 -1.427 -1.822 0.724
C5 0.889 -1.288 1.148
C6 1.612 -0.074 0.520
O7 2.754 -0.204 0.198
C8 0.881 1.182 0.374
C9 -0.472 1.445 0.767
C10 -0.770 2.781 0.435
C11 0.203 3.471 -0.145
S12 1.625 2.543 -0.306
H13 -1.739 -1.617 -1.809
H14 -0.529 -2.485 -2.758
H15 -1.417 -3.304 -1.465
H16 1.623 -2.108 1.219
H17 0.523 -0.968 2.133
H18 -1.060 0.727 1.208
H19 -1.787 3.197 0.658
H20 0.224 4.461 -0.478

Forces:
C1 0.288 -3.011 2.057
O2 1.368 -0.798 -4.734
C3 -3.192 0.726 5.514
O4 1.688 0.114 -0.841
C5 0.078 0.641 -0.129
C6 -1.021 -0.911 0.682
O7 1.712 0.232 -0.644
C8 -2.120 -0.242 0.893
C9 3.970 1.177 -1.774
C10 -3.848 -0.478 1.445
C11 1.818 -0.265 -0.407
S12 0.311 0.136 -0.321
H13 -1.446 1.545 -0.186
H14 0.634 0.178 -1.092
H15 0.490 1.258 -0.417
H16 -0.281 0.485 0.055
H17 -0.034 -0.490 -0.296
H18 -1.417 -1.251 0.872
H19 1.161 -0.264 -0.338
H20 -0.161 1.219 -0.335

CC(=O)CN(C(=O)O)c1ccncc1

Energy above the relaxed shape: 1.046 eV

Positions:
C1 -2.323 2.153 -1.791
C2 -1.544 1.435 -0.780
O3 -1.959 1.201 0.402
C4 -0.218 0.735 -1.158
N5 0.579 0.473 -0.025
C6 1.088 1.527 0.663
O7 0.982 2.687 0.329
O8 1.807 1.177 1.786
C9 0.713 -0.873 0.401
C10 1.895 -1.512 0.791
C11 1.894 -2.782 1.218
N12 0.760 -3.639 1.162
C13 -0.388 -2.995 0.839
C14 -0.466 -1.614 0.438
H15 -1.762 3.130 -1.948
H16 -3.359 2.433 -1.445
H17 -2.262 1.638 -2.737
H18 -0.504 -0.098 -1.731
H19 0.268 1.571 -1.793
H20 2.088 1.986 2.108
H21 2.811 -0.947 0.778
H22 2.810 -3.267 1.463
H23 -1.235 -3.596 0.894
H24 -1.459 -1.231 0.221

Forces:
C1 -0.019 2.371 0.138
C2 -1.118 -2.588 4.822
O3 0.891 1.270 -3.528
C4 -0.468 4.764 -0.958
N5 1.253 -1.059 0.597
C6 0.879 0.483 0.536
O7 -0.279 -0.331 -0.126
O8 -1.602 -2.505 -1.999
C9 -1.730 -0.550 0.225
C10 0.245 2.232 -0.335
C11 -2.391 -3.096 -0.701
N12 0.738 2.586 0.364
C13 2.772 1.326 -0.279
C14 0.233 -1.921 0.629
H15 -0.647 -0.956 0.041
H16 1.177 -0.678 -0.461
H17 -0.346 -0.162 -0.329
H18 0.263 -1.257 -0.649
H19 -0.205 -1.685 0.549
H20 0.913 2.515 1.145
H21 0.141 0.035 0.071
H22 0.422 -0.297 0.319
H23 -1.481 -0.776 -0.097
H24 0.361 0.280 0.019

C=C(CO/C=C/CC)OC(F)(F)F

Energy above the relaxed shape: 9.622 eV

Positions:
C1 -1.422 1.538 -0.755
C2 -0.472 1.832 0.276
C3 0.959 1.688 0.355
O4 1.417 0.996 -0.796
C5 1.342 -0.597 -0.831
C6 0.816 -1.205 -0.036
C7 0.721 -2.585 -0.219
C8 1.310 -3.303 -1.196
O9 -0.788 2.193 1.626
C10 -2.252 2.676 1.742
F11 -2.177 2.937 3.088
F12 -2.573 3.779 1.069
F13 -3.063 1.740 1.662
H14 -2.355 1.621 -0.670
H15 -0.943 1.300 -1.537
H16 1.313 0.999 1.521
H17 1.420 2.548 0.356
H18 1.853 -0.769 -1.742
H19 -0.068 -0.710 0.728
H20 1.175 -3.175 0.797
H21 -0.296 -3.064 0.054
H22 0.958 -2.908 -2.097
H23 1.149 -4.364 -1.260
H24 2.145 -3.166 -1.168

Forces:
C1 7.887 2.026 7.894
C2 -4.560 -0.586 0.381
C3 0.136 -7.813 0.691
O4 0.463 -2.474 -0.020
C5 8.910 15.874 -12.418
C6 -12.181 -6.836 14.264
C7 -4.299 -5.243 10.227
C8 -12.268 -4.598 -5.338
O9 -4.349 1.370 -2.673
C10 6.018 1.482 4.087
F11 -0.645 1.055 -0.973
F12 0.380 -1.469 0.331
F13 -2.441 -2.218 -1.797
H14 -7.170 0.686 0.691
H15 2.895 -1.866 -6.080
H16 -1.203 2.106 -3.359
H17 2.573 4.508 0.340
H18 0.473 -0.555 -0.347
H19 3.157 -1.312 -1.814
H20 -0.606 1.860 -1.601
H21 0.733 1.580 -0.904
H22 -0.386 0.331 -2.154
H23 -0.438 -0.310 0.534
H24 16.920 2.403 0.035